## Conformers of COCN[C@@H]1C[C@H]2CCOC[C@@H]2[C@@H](C(C)=O)S1, computed (isolated molecules, atoms numbered as in the SMILES, hydrogens last, ±0.004 eV)

| conformer | shape | energy above the lowest (eV) |
| --- | --- | --- |
| 1 | C1-O2-C3-N4 -69°; O2-C3-N4-C5 160°; C3-N4-C5-C6 -175°; C12-C13-C14-C15 -152° | 0.000 |
| 2 | C1-O2-C3-N4 177°; O2-C3-N4-C5 -56°; C3-N4-C5-C6 -55°; C12-C13-C14-C15 -155° | 0.046 |
| 3 | C1-O2-C3-N4 -68°; O2-C3-N4-C5 159°; C3-N4-C5-C6 -174°; C12-C13-C14-C15 74° | 0.103 |
| 4 | C1-O2-C3-N4 178°; O2-C3-N4-C5 -56°; C3-N4-C5-C6 -58°; C12-C13-C14-C15 78° | 0.121 |
| 5 | C1-O2-C3-N4 -68°; O2-C3-N4-C5 -103°; C3-N4-C5-C6 177°; C12-C13-C14-C15 -174° | 0.154 |